Calculated enthalpies of isomers (gas phase, 298.15 K)

**C5H8O5 (±0.5 kcal/mol)**

| isomer | relative enthalpy (kcal/mol) |
| --- | --- |
| CC(=O)OC[C@@H](O)C(=O)O | 0.0 |
| CC(=O)C(O)(O)CC(=O)O | 0.0 |

**C5H8ClNO2 (±0.4 kcal/mol)**

| isomer | relative enthalpy (kcal/mol) |
| --- | --- |
| C=C(C)N[C@@H](Cl)C(=O)O | 0.0 |
| C=CC[C@@H](NCl)C(=O)O | 28.3 |

**C16H24F2N2O2 (±0.9 kcal/mol)**

| isomer | relative enthalpy (kcal/mol) |
| --- | --- |
| CC(C)(C)C(F)(F)c1cnc(C(=O)NC2CCCCCC2)o1 | 0.0 |
| C#C[C@@H]1C[C@@H]2[C@H](CN[C@H]3C[C@@H](OCC)CCO3)[C@@H]2N1C(F)F | 92.7 |
| C#C[C@@H]1[C@@H]2NCC[C@H](C(C)(C)C)[C@H]2C[C@@H]([N+](=O)[O-])[C@@H]1C(F)F | 101.2 |

**C7H10OS (±0.19 kcal/mol)**

| isomer | relative enthalpy (kcal/mol) |
| --- | --- |
| CO/C=C/C=C/C=C/S | 0.0 |
| CO/C=C/C=C/C=C\S | 0.4 |
| CO/C=C/C=C\C=C\S | 1.1 |
| CO/C=C/C=C\C=C/S | 1.6 |

**C17H19NO3S (±0.3 kcal/mol)**

| isomer | relative enthalpy (kcal/mol) |
| --- | --- |
| O=C(OC/C=N/OC#CC1CCCCC1)c1cccc(S)c1 | 0.0 |
| O=C(OC/C=N\OC#CC1CCCCC1)c1cccc(S)c1 | 0.1 |

**C8H8BN5O2 (±0.7 kcal/mol)**

| isomer | relative enthalpy (kcal/mol) |
| --- | --- |
| OB(O)c1ncnc(Cc2ccncn2)n1 | 0.0 |
| OB(O/C=C\c1cn[nH]n1)c1ccnnc1 | 64.7 |